## Calculated enthalpies of homolysis (isolated molecules, 298.15 K, machine-learned potential, ±0.5 kcal/mol)

### O=C(O)CC=CBr

| bond | radicals formed | enthalpy of homolysis (kcal/mol) |
| --- | --- | --- |
| O-H | [O]C(=O)CC=CBr + [H] | 110.6 |
| C-O | O=[C]CC=CBr + [OH] | 109.9 |
| C-H | O=C(O)CC=[C]Br + [H] | 109.7 |
| C-H | O=C(O)C[C]=CBr + [H] | 108.9 |
| C-C | [CH2]C(=O)O + [CH]=CBr | 96.5 |
| C-H | O=C(O)[CH]C=CBr + [H] | 81.4 |
| C-Br | [CH]=CCC(=O)O + [Br] | 81.3 |
| C-C | O=[C]O + [CH2]C=CBr | 76.9 |

### O=C(O)CC=CCC(=O)O

| bond | radicals formed | enthalpy of homolysis (kcal/mol) |
| --- | --- | --- |
| C-H | O=C(O)C[C]=CCC(=O)O + [H] | 110.2 |
| O-H | [O]C(=O)CC=CCC(=O)O + [H] | 109.8 |
| C-O | O=[C]CC=CCC(=O)O + [OH] | 109.3 |
| C-C | [CH2]C(=O)O + [CH]=CCC(=O)O | 97.3 |
| C-H | O=C(O)[CH]C=CCC(=O)O + [H] | 81.4 |
| C-C | O=[C]O + [CH2]C=CCC(=O)O | 78.0 |